Geometry and vibrations, computed (isolated molecules, Å, at the energy minimum):

C#C[C@H]1C[C@H](C)C(=O)O1, C7H8O2

17
C#C[C@H]1C[C@H](C)C(=O)O1 C7H8O2
H -2.48 -0.79 -1.22
O 1.20 -0.46 1.26
C 1.77 1.48 -0.01
H -1.63 -2.32 -0.96
H 0.83 1.45 1.87
H 3.21 2.39 -1.50
H -0.84 1.60 -0.31
H -2.32 -1.46 0.41
C -0.59 0.76 0.34
H -1.32 0.72 1.15
H -0.01 -0.45 -1.33
O 0.64 -2.52 0.58
C -1.81 -1.33 -0.55
C 0.82 0.89 0.94
C -0.51 -0.58 -0.37
C 0.48 -1.34 0.50
C 2.53 1.96 -0.81

Frequencies (harmonic, cm-1): 80, 86, 179, 210, 248, 258, 360, 447, 477, 561, 604, 654, 680, 707, 772, 792, 844, 935, 950, 1016, 1058, 1071, 1120, 1156, 1186, 1225, 1288, 1327, 1330, 1381, 1386, 1420, 1498, 1504, 1507, 1855, 2178, 3040, 3047, 3065, 3113, 3122, 3139, 3141, 3463
Zero-point energy: 3.687 eV
Entropy at 298.15 K (vibrations below 60 cm^-1 counted as 60): 379.4 J/(mol K)
Rotational constants (GHz): 2.840, 1.282, 1.072

C#C[C@H]1C[C@@H](C)C(=O)O1, C7H8O2

17
C#C[C@H]1C[C@@H](C)C(=O)O1 C7H8O2
C -2.17 0.11 1.28
C -3.25 -0.33 1.62
H -4.20 -0.70 1.90
H -0.49 1.28 1.68
O 0.33 1.69 -2.13
C -0.86 0.60 0.91
H -0.33 -1.34 0.14
H 2.42 -0.10 -2.04
H 0.65 -0.85 1.53
C 1.11 0.20 -0.36
C 0.17 -0.50 0.62
C 0.17 1.15 -1.07
H 1.17 -1.33 -1.87
H 1.81 0.83 0.20
H 2.56 -1.34 -0.78
O -0.95 1.35 -0.32
C 1.86 -0.70 -1.32

Frequencies (harmonic, cm-1): 80, 104, 152, 210, 247, 258, 364, 445, 482, 537, 596, 637, 652, 687, 723, 794, 892, 942, 954, 1051, 1063, 1081, 1148, 1157, 1184, 1223, 1286, 1328, 1348, 1376, 1394, 1420, 1500, 1504, 1507, 1854, 2186, 3030, 3048, 3049, 3069, 3125, 3137, 3140, 3462
Zero-point energy: 3.684 eV
Entropy at 298.15 K (vibrations below 60 cm^-1 counted as 60): 380.1 J/(mol K)
Rotational constants (GHz): 3.329, 1.142, 0.925

C#C[C@H]1C[C@H](C)OC1=O, C7H8O2

17
C#C[C@H]1C[C@H](C)OC1=O C7H8O2
H 2.49 -3.26 0.85
H -2.72 0.64 0.97
C 1.39 0.87 -0.45
C -1.86 1.30 0.83
H -1.13 0.19 -1.46
H -1.76 1.91 1.72
C 0.86 -0.47 -0.99
H -0.40 -0.15 1.47
H 1.08 -0.53 -2.05
O 2.41 1.42 -0.75
C 1.51 -1.57 -0.28
C 2.03 -2.47 0.33
C -0.63 -0.36 -0.67
H -2.05 1.95 -0.02
O 0.50 1.37 0.44
H -1.11 -1.32 -0.54
C -0.62 0.48 0.60

Frequencies (harmonic, cm-1): 74, 122, 133, 217, 235, 297, 383, 420, 483, 531, 628, 656, 660, 694, 720, 844, 871, 915, 957, 991, 1048, 1098, 1132, 1161, 1206, 1231, 1259, 1317, 1335, 1379, 1403, 1430, 1492, 1495, 1508, 1855, 2179, 3048, 3052, 3066, 3111, 3128, 3140, 3143, 3464
Zero-point energy: 3.689 eV
Entropy at 298.15 K (vibrations below 60 cm^-1 counted as 60): 379.0 J/(mol K)
Rotational constants (GHz): 2.436, 1.434, 1.066

C#C[C@H]1C[C@@H](C)OC1=O, C7H8O2

17
C#C[C@H]1C[C@@H](C)OC1=O C7H8O2
H 1.05 -1.27 0.87
C -0.28 0.43 1.20
C 0.65 -1.64 -3.06
C -0.41 -0.92 -0.73
O -2.11 0.56 -1.71
H 0.97 2.18 1.20
C 0.45 1.54 1.92
O -1.24 1.02 0.30
H 1.37 0.14 -0.15
C 0.59 -0.45 0.32
C -1.36 0.28 -0.83
H -0.24 2.15 2.49
H -1.01 -1.74 -0.33
H 1.07 -1.92 -3.99
C 0.15 -1.31 -2.01
H -0.84 -0.18 1.92
H 1.19 1.12 2.60

Frequencies (harmonic, cm-1): 78, 121, 128, 220, 238, 298, 393, 450, 487, 497, 585, 628, 658, 661, 705, 815, 887, 951, 965, 1011, 1064, 1109, 1147, 1152, 1199, 1222, 1279, 1294, 1365, 1379, 1404, 1431, 1493, 1500, 1508, 1859, 2189, 3034, 3037, 3048, 3069, 3129, 3137, 3142, 3466
Zero-point energy: 3.684 eV
Entropy at 298.15 K (vibrations below 60 cm^-1 counted as 60): 379.4 J/(mol K)
Rotational constants (GHz): 2.954, 1.252, 0.950

C#C[C@H]1C[C@@H](C=O)C(=O)O1, C7H6O3

16
C#C[C@H]1C[C@@H](C=O)C(=O)O1 C7H6O3
H 4.07 -0.82 1.74
C -1.18 0.35 -0.44
O -1.39 -1.70 -1.75
C 1.86 -0.74 1.26
O 0.09 -1.59 -0.07
C -0.01 0.72 0.45
H -0.14 -0.93 1.86
H -0.26 1.40 1.26
H -2.13 0.32 0.10
C 0.43 -0.65 0.97
O -0.79 2.26 -1.82
C -1.38 1.23 -1.66
H -2.10 0.85 -2.40
C -0.88 -1.08 -0.86
H 0.78 1.17 -0.15
C 3.03 -0.78 1.52

Frequencies (harmonic, cm-1): 56, 90, 106, 149, 207, 247, 297, 440, 482, 499, 579, 631, 656, 682, 693, 707, 813, 882, 944, 984, 1058, 1063, 1080, 1128, 1188, 1215, 1241, 1296, 1350, 1356, 1395, 1410, 1505, 1781, 1847, 2189, 2991, 3041, 3055, 3092, 3154, 3462
Zero-point energy: 3.164 eV
Entropy at 298.15 K (vibrations below 60 cm^-1 counted as 60): 398.5 J/(mol K)
Rotational constants (GHz): 2.214, 0.985, 0.752

C#C[C@H]1C[C@@H](CC)OC1=O, C8H10O2

20
C#C[C@H]1C[C@@H](CC)OC1=O C8H10O2
H 0.51 2.39 -0.28
H 3.12 2.80 3.01
H 0.33 -2.06 -1.49
H -1.85 -3.27 -1.28
C -0.70 1.28 1.05
H 1.73 0.43 -1.06
C 2.43 2.46 2.28
C 0.68 1.60 0.47
O -1.28 1.84 1.93
H 1.50 -0.39 0.49
C 1.63 2.08 1.46
H -2.07 -1.77 -2.18
C -1.81 -2.19 -1.20
C -0.31 -0.23 -0.66
H -0.63 0.25 -1.60
H -2.56 -1.87 -0.49
O -1.22 0.23 0.37
C -0.42 -1.73 -0.77
C 1.05 0.30 -0.23
H -0.16 -2.16 0.19

Frequencies (harmonic, cm-1): 60, 98, 113, 136, 193, 217, 252, 365, 393, 446, 483, 521, 583, 640, 659, 660, 700, 798, 818, 888, 968, 994, 1014, 1048, 1071, 1111, 1148, 1156, 1197, 1211, 1272, 1290, 1307, 1343, 1371, 1386, 1422, 1432, 1482, 1501, 1508, 1517, 1858, 2188, 3023, 3035, 3036, 3044, 3067, 3082, 3119, 3136, 3137, 3466
Zero-point energy: 4.461 eV
Entropy at 298.15 K (vibrations below 60 cm^-1 counted as 60): 409.5 J/(mol K)
Rotational constants (GHz): 2.885, 0.817, 0.677